Computed bonds broken and formed (isolated molecules, 298.15 K, bond dissociation enthalpies in kJ/mol, machine-learned potential, ±2 kJ/mol)

NC(=O)CC(O)CCl + F → NC(=O)CC(F)CCl + O: ΔH 11.5 kJ/mol
  broken: C-O in NC(=O)CC(O)CCl 406.4, F-H in F 570.3
  formed: C-F in NC(=O)CC(F)CCl 468.8, O-H in O 496.4

C#CCCC=NO + C → C#CCCC(C)=NO + [H][H]: ΔH 30.8 kJ/mol
  broken: C-H in C#CCCC=NO 435.2, C-H in C 438.0
  formed: C-C in C#CCCC(C)=NO 407.0, H-H in [H][H] 435.4